Calculated isomers (gas phase, 298.15 K)

C15H28N2O3 (±4 kJ/mol)

| isomer | ΔH relative to the lowest isomer listed (kJ/mol) |
| --- | --- |
| C[C@H]1C[C@@H](CO)C[C@]1(CCO)N[C@H]1CNC[C@H](C=O)C1 | 0.0 |
| CN([C@H]1CCCNCOC1)[C@H]1CCC[C@H]2COCO[C@@H]21 | 81.8 |

C6H10Si (±1.4 kJ/mol)

| isomer | ΔH relative to the lowest isomer listed (kJ/mol) |
| --- | --- |
| [SiH3]C1C=CCC=C1 | 0.0 |
| C=C/C=C/C=C/[SiH3] | 53.7 |
| C=CC=C=CC[SiH3] | 122.0 |
| C#CC/C(C)=C/[SiH3] | 131.2 |

C5H7NO2S (±0.8 kJ/mol)

| isomer | ΔH relative to the lowest isomer listed (kJ/mol) |
| --- | --- |
| CC(=O)O/N=C/C=C\S | 0.0 |
| CC(=O)O/N=C\C=C\S | 5.1 |
| CC(=O)O/N=C/C=C/S | 5.2 |
| CC(=O)O/N=C\C=C/S | 9.8 |

C14H22ClNO4S (±4 kJ/mol)

| isomer | ΔH relative to the lowest isomer listed (kJ/mol) |
| --- | --- |
| COC(=O)[C@]1(S(=O)(=O)C2CCCCC2)CC[C@@]2(Cl)NC[C@@H]12 | 0.0 |
| COC(=O)[C@H](C)O[C@H]1C[C@@]2(C)NCO[C@H]3CC[C@@H](Cl)S[C@]312 | 39.2 |

C7H11NO3 (±0.9 kJ/mol)

| isomer | ΔH relative to the lowest isomer listed (kJ/mol) |
| --- | --- |
| NC(=O)[C@H]1CC[C@@H](C(=O)O)C1 | 0.0 |
| NC(=O)[C@H]1CC[C@H](C(=O)O)C1 | 5.5 |

C9H10FNOS (±2 kJ/mol)

| isomer | ΔH relative to the lowest isomer listed (kJ/mol) |
| --- | --- |
| CS[C@H](F)NC(=O)c1ccccc1 | 0.0 |
| CNc1cc(F)c(S)cc1C(C)=O | 29.2 |
| O=CN(CS)Cc1ccc(F)cc1 | 35.2 |
| O=C(CCF)SCc1ccncc1 | 48.2 |

C13H24N3O2PS2 (±1.3 kJ/mol)

| isomer | ΔH relative to the lowest isomer listed (kJ/mol) |
| --- | --- |
| CP(C)[C@]1(/C=N/O)SCC[C@H]2NCCCS[C@@H]2[C@H]1/C=N/O | 0.0 |
| CP(C)[C@]1(/C=N/O)SCC[C@H]2NCCCS[C@H]2[C@H]1/C=N\O | 0.7 |
| CP(C)[C@]1(/C=N/O)SCC[C@H]2NCCCS[C@H]2[C@H]1/C=N/O | 2.5 |
| CP(C)[C@]1(/C=N/O)SCC[C@H]2NCCCS[C@H]2[C@@H]1/C=N/O | 4.0 |

C6H13BrN2 (±0.8 kJ/mol)

| isomer | ΔH relative to the lowest isomer listed (kJ/mol) |
| --- | --- |
| CN(C)/C=C/N(C)CBr | 0.0 |
| CN(C)/C=C\N(C)CBr | 9.3 |